Calculated reaction enthalpies from bond strengths (isolated molecules, 298.15 K, bond dissociation enthalpies in kJ/mol, from a machine-learned potential, ±2 kJ/mol):

NCCC(=O)C=CCCO + Br → NBr + CCC(=O)C=CCCO
Broken: N-C in NCCC(=O)C=CCCO 362.7, Br-H in Br 364.7
Formed: N-Br in NBr 217.8, C-H in CCC(=O)C=CCCO 425.4
ΔH = 727.4 - 643.2 = 84.2 kJ/mol